Calculated conformers (gas phase, atoms numbered as in the SMILES, hydrogens last, ±0.4 kJ/mol)

**C[S@](=O)CC[C@H](Cl)C=O**

conformer	shape	energy above the lowest (kJ/mol)
1	C1-S2-C4-C5 172°; S2-C4-C5-C6 -77°; C4-C5-C6-Cl7 -66°; C5-C6-C8-O9 -10°	0.00
2	C1-S2-C4-C5 56°; S2-C4-C5-C6 57°; C4-C5-C6-Cl7 -178°; C5-C6-C8-O9 3°	3.44
3	C1-S2-C4-C5 70°; S2-C4-C5-C6 76°; C4-C5-C6-Cl7 -172°; C5-C6-C8-O9 -2°	4.13
4	C1-S2-C4-C5 177°; S2-C4-C5-C6 -55°; C4-C5-C6-Cl7 -156°; C5-C6-C8-O9 17°	4.14
5	C1-S2-C4-C5 173°; S2-C4-C5-C6 -180°; C4-C5-C6-Cl7 58°; C5-C6-C8-O9 -14°	4.54

**C[S@](=O)CC[C@@H](Cl)C=O**

conformer	shape	energy above the lowest (kJ/mol)
1	C1-S2-C4-C5 176°; S2-C4-C5-C6 -70°; C4-C5-C6-Cl7 176°; C5-C6-C8-O9 0°	0.00
2	C1-S2-C4-C5 74°; S2-C4-C5-C6 78°; C4-C5-C6-Cl7 66°; C5-C6-C8-O9 9°	2.40
3	C1-S2-C4-C5 167°; S2-C4-C5-C6 57°; C4-C5-C6-Cl7 58°; C5-C6-C8-O9 5°	2.90
4	C1-S2-C4-C5 176°; S2-C4-C5-C6 -171°; C4-C5-C6-Cl7 172°; C5-C6-C8-O9 3°	5.94
5	C1-S2-C4-C5 171°; S2-C4-C5-C6 174°; C4-C5-C6-Cl7 -60°; C5-C6-C8-O9 13°	6.51